## Calculated conformers (gas phase, atoms numbered as in the SMILES, hydrogens last, ±0.1 kcal/mol)

### C=C(CO/C=C/OC)c1ccc(C)cc1

conformer	shape	ΔE (kcal/mol)
1	C1-C2-C3-O4 -132°; C2-C3-O4-C5 61°; C3-O4-C5-C6 133°; C5-C6-O7-C8 3°; C1-C2-C9-C10 27°	0.00
2	C1-C2-C3-O4 127°; C2-C3-O4-C5 176°; C3-O4-C5-C6 2°; C5-C6-O7-C8 0°; C1-C2-C9-C10 -27°	0.17
3	C1-C2-C3-O4 -126°; C2-C3-O4-C5 -177°; C3-O4-C5-C6 -2°; C5-C6-O7-C8 1°; C1-C2-C9-C10 28°	0.19
4	C1-C2-C3-O4 0°; C2-C3-O4-C5 -180°; C3-O4-C5-C6 1°; C5-C6-O7-C8 1°; C1-C2-C9-C10 40°	0.25
5	C1-C2-C3-O4 10°; C2-C3-O4-C5 81°; C3-O4-C5-C6 -10°; C5-C6-O7-C8 0°; C1-C2-C9-C10 147°	0.63

### C=C(CO/C=C\OC)c1ccc(C)cc1

conformer	shape	ΔE (kcal/mol)
1	C1-C2-C3-O4 127°; C2-C3-O4-C5 -69°; C3-O4-C5-C6 151°; C5-C6-O7-C8 -23°; C1-C2-C9-C10 -36°	0.00
2	C1-C2-C3-O4 128°; C2-C3-O4-C5 -69°; C3-O4-C5-C6 152°; C5-C6-O7-C8 -23°; C1-C2-C9-C10 -35°	0.02
3	C1-C2-C3-O4 15°; C2-C3-O4-C5 73°; C3-O4-C5-C6 2°; C5-C6-O7-C8 -136°; C1-C2-C9-C10 152°	0.69
4	C1-C2-C3-O4 -136°; C2-C3-O4-C5 57°; C3-O4-C5-C6 33°; C5-C6-O7-C8 -151°; C1-C2-C9-C10 29°	0.84
5	C1-C2-C3-O4 4°; C2-C3-O4-C5 176°; C3-O4-C5-C6 145°; C5-C6-O7-C8 -10°; C1-C2-C9-C10 145°	1.94

### C=C(CO/C=C\Oc1ccccc1)B(O)O

conformer	shape	ΔE (kcal/mol)
1	C1-C2-C3-O4 -132°; C2-C3-O4-C5 71°; C3-O4-C5-C6 -151°; C5-C6-O7-C8 -57°; C6-O7-C8-C9 160°	0.00
2	C1-C2-C3-O4 128°; C2-C3-O4-C5 -169°; C3-O4-C5-C6 -15°; C5-C6-O7-C8 129°; C6-O7-C8-C9 -20°	2.60
3	C1-C2-C3-O4 -126°; C2-C3-O4-C5 174°; C3-O4-C5-C6 156°; C5-C6-O7-C8 49°; C6-O7-C8-C9 -154°	3.23
4	C1-C2-C3-O4 120°; C2-C3-O4-C5 -71°; C3-O4-C5-C6 155°; C5-C6-O7-C8 -75°; C6-O7-C8-C9 -24°	3.44
5	C1-C2-C3-O4 21°; C2-C3-O4-C5 72°; C3-O4-C5-C6 10°; C5-C6-O7-C8 146°; C6-O7-C8-C9 -30°	3.77

### C=C(CO/C=C/Oc1ccccc1)S(C)(=O)=O

conformer	shape	ΔE (kcal/mol)
1	C1-C2-C3-O4 127°; C2-C3-O4-C5 -72°; C3-O4-C5-C6 -3°; C5-C6-O7-C8 -132°; C6-O7-C8-C9 16°	0.00
2	C1-C2-C3-O4 23°; C2-C3-O4-C5 74°; C3-O4-C5-C6 4°; C5-C6-O7-C8 137°; C6-O7-C8-C9 168°	0.13
3	C1-C2-C3-O4 21°; C2-C3-O4-C5 78°; C3-O4-C5-C6 -6°; C5-C6-O7-C8 -136°; C6-O7-C8-C9 -166°	0.91
4	C1-C2-C3-O4 121°; C2-C3-O4-C5 175°; C3-O4-C5-C6 -134°; C5-C6-O7-C8 -141°; C6-O7-C8-C9 22°	0.99

### C=C(CO/C=C\Oc1ccccc1)S(C)(=O)=O

conformer	shape	ΔE (kcal/mol)
1	C1-C2-C3-O4 120°; C2-C3-O4-C5 157°; C3-O4-C5-C6 -148°; C5-C6-O7-C8 141°; C6-O7-C8-C9 158°	0.00
2	C1-C2-C3-O4 120°; C2-C3-O4-C5 164°; C3-O4-C5-C6 -157°; C5-C6-O7-C8 -149°; C6-O7-C8-C9 25°	0.34
3	C1-C2-C3-O4 4°; C2-C3-O4-C5 88°; C3-O4-C5-C6 -11°; C5-C6-O7-C8 136°; C6-O7-C8-C9 147°	0.38
4	C1-C2-C3-O4 -117°; C2-C3-O4-C5 171°; C3-O4-C5-C6 156°; C5-C6-O7-C8 52°; C6-O7-C8-C9 20°	0.39
5	C1-C2-C3-O4 -113°; C2-C3-O4-C5 69°; C3-O4-C5-C6 29°; C5-C6-O7-C8 142°; C6-O7-C8-C9 -25°	0.80

### C=C(CO/C=C/Oc1ccccc1)[Si](C)(C)C

conformer	shape	ΔE (kcal/mol)
1	C1-C2-C3-O4 -139°; C2-C3-O4-C5 72°; C3-O4-C5-C6 3°; C5-C6-O7-C8 129°; C6-O7-C8-C9 -12°	0.00
2	C1-C2-C3-O4 14°; C2-C3-O4-C5 75°; C3-O4-C5-C6 1°; C5-C6-O7-C8 132°; C6-O7-C8-C9 166°	0.78
3	C1-C2-C3-O4 134°; C2-C3-O4-C5 177°; C3-O4-C5-C6 -1°; C5-C6-O7-C8 -132°; C6-O7-C8-C9 17°	0.88